Reaction thermochemistry (computed, isolated molecules, 298.15 K, ±3 kJ/mol)

| reaction | reaction enthalpy (kJ/mol) | Gibbs energy of reaction (kJ/mol) |
| --- | --- | --- |
| FC(F)(F)OC1COC1 + ClCl (chlorine) → FC(F)(F)OC1(Cl)COC1 + Cl (hydrogen chloride) | -114 | -110 |
| FC(F)(F)OC1NC1CSC1SCCS1 + OO (hydrogen peroxide) → O=S(CC1NC1OC(F)(F)F)C1SCCS1 + O (water) | -214 | -208 |
| FC(F)(F)OC1NCCS1 + ClCl (chlorine) → FC(F)(F)OC1(Cl)NCCS1 + Cl (hydrogen chloride) | -103 | -99 |
| FC(F)(F)OC1SCCC2CCCCC21 + ClCl (chlorine) → FC(F)(F)OC1SC(Cl)CC2CCCCC21 + Cl (hydrogen chloride) | -106 | -104 |
| FC(F)(F)OC=Cc1nnoc1Br + O (water) → OC(COC(F)(F)F)c1nnoc1Br | -28 | 23 |
| FC(F)(F)OCSc1nnsn1 + OO (hydrogen peroxide) → O=S(COC(F)(F)F)c1nnsn1 + O (water) | -167 | -162 |
| FC(F)(F)OCc1c[nH]cn1 + ClCl (chlorine) → FC(F)(F)OCc1nc[nH]c1Cl + Cl (hydrogen chloride) | -106 | -103 |